**Vibrations (calculated, isolated molecules, harmonic)**

COC(=O)COC(=O)NCO, C5H9NO5

Harmonic vibrations (cm^-1): 31, 47, 69, 100, 112, 144, 161, 229, 240, 324, 357, 367, 446, 467, 508, 576, 628, 706, 726, 798, 903, 915, 1021, 1045, 1065, 1086, 1093, 1183, 1187, 1219, 1246, 1274, 1303, 1325, 1414, 1420, 1445, 1467, 1482, 1498, 1508, 1509, 1548, 1786, 1827, 3069, 3079, 3094, 3153, 3153, 3154, 3185, 3660, 3808
Zero-point energy: 413.7 kJ/mol
Entropy at 298.15 K (vibrations below 60 cm^-1 counted as 60): 455.4 J/(mol K)
Rotational constants (GHz): 3.165, 0.480, 0.471

Nc1nc2ccccc2nc1B(O)O, C8H8BN3O2

Harmonic vibrations (cm^-1): 66, 74, 119, 154, 223, 278, 304, 305, 325, 345, 427, 477, 494, 499, 522, 559, 568, 585, 622, 638, 661, 712, 744, 765, 774, 819, 832, 883, 924, 975, 1000, 1022, 1032, 1059, 1121, 1123, 1153, 1158, 1243, 1272, 1343, 1381, 1395, 1409, 1438, 1474, 1510, 1529, 1603, 1612, 1649, 1664, 3186, 3194, 3206, 3212, 3596, 3734, 3747, 3856
Zero-point energy: 434.2 kJ/mol
Entropy at 298.15 K (vibrations below 60 cm^-1 counted as 60): 437.9 J/(mol K)
Rotational constants (GHz): 1.535, 0.472, 0.361

N#Cc1ccc(CC(=O)/N=C/c2ccco2)cc1, C14H10N2O2

Harmonic vibrations (cm^-1): 14, 20, 26, 56, 76, 100, 116, 148, 167, 235, 267, 289, 318, 366, 407, 407, 463, 502, 548, 556, 603, 607, 644, 656, 686, 722, 770, 772, 781, 841, 847, 854, 871, 898, 902, 907, 957, 976, 986, 990, 1016, 1032, 1042, 1112, 1121, 1149, 1182, 1199, 1218, 1228, 1242, 1258, 1278, 1314, 1319, 1348, 1382, 1436, 1444, 1476, 1514, 1547, 1613, 1622, 1659, 1663, 1758, 2281, 3071, 3087, 3140, 3185, 3192, 3210, 3211, 3265, 3276, 3292
Zero-point energy: 548.7 kJ/mol
Entropy at 298.15 K (vibrations below 60 cm^-1 counted as 60): 530.2 J/(mol K)
Rotational constants (GHz): 0.547, 0.246, 0.190